Tautomers, computed (gas phase, 298.15 K, from a machine-learned potential, ±2 kJ/mol)

tautomer A: tautomer B, ΔH (A to B) (kJ/mol), ΔG (A to B) (kJ/mol), B at equilibrium (%)
- O=c1nc(O)cc(O)n1[N+](=O)[O-]: O=C1CC(=O)N([N+](=O)[O-])C(=O)N1, -73.0, -79.4, >99
- O=c1cc(O)n([N+](=O)[O-])c(O)n1: O=C1CC(=O)N([N+](=O)[O-])C(=O)N1, -121.2, -126.5, >99
- O=c1cc(O)nc(O)n1[N+](=O)[O-]: O=C1CC(=O)N([N+](=O)[O-])C(=O)N1, -62.9, -66.6, >99
- O=C1CC(O)=NC(=O)N1[N+](=O)[O-]: O=C1CC(=O)N([N+](=O)[O-])C(=O)N1, -49.6, -50.1, >99
- O=c1cc(O)n([SiH3])c(O)n1: O=C1CC(=O)N([SiH3])C(=O)N1, -117.5, -120.3, >99
- O=C1CC(O)=NC(=O)N1[SiH3]: O=C1CC(=O)N([SiH3])C(=O)N1, -56.7, -57.6, >99
- O=c1cc(O)n([SiH3])c(=O)[nH]1: O=C1CC(=O)N([SiH3])C(=O)N1, -35.9, -39.4, >99
- O=c1nc(O)cc(O)n1[SiH3]: O=C1CC(=O)N([SiH3])C(=O)N1, -71.8, -77.9, >99
- O=c1cc(O)n(-c2ccc([N+](=O)[O-])cc2)c(=O)[nH]1: O=C1CC(=O)N(c2ccc([N+](=O)[O-])cc2)C(=O)N1, -40.0, -42.9, >99
- O=c1cc(O)n(-c2ccc([N+](=O)[O-])cc2)c(O)n1: O=C1CC(=O)N(c2ccc([N+](=O)[O-])cc2)C(=O)N1, -116.7, -119.6, >99
- O=c1cc(O)nc(O)n1-c1ccc([N+](=O)[O-])cc1: O=C1CC(=O)N(c2ccc([N+](=O)[O-])cc2)C(=O)N1, -60.5, -64.3, >99
- O=C1CC(O)=NC(=O)N1c1ccc([N+](=O)[O-])cc1: O=C1CC(=O)N(c2ccc([N+](=O)[O-])cc2)C(=O)N1, -54.5, -55.1, >99
- O=c1nc(O)cc(O)n1-c1cccs1: O=C1CC(=O)N(c2cccs2)C(=O)N1, -71.0, -75.3, >99
- O=c1cc(O)n(-c2cccs2)c(O)n1: O=C1CC(=O)N(c2cccs2)C(=O)N1, -113.5, -116.6, >99
- O=c1cc(O)n(-c2cccs2)c(=O)[nH]1: O=C1CC(=O)N(c2cccs2)C(=O)N1, -33.0, -36.4, >99
- O=c1cc(O)nc(O)n1-c1cccs1: O=C1CC(=O)N(c2cccs2)C(=O)N1, -61.8, -65.8, >99